**Car of single atoms of Br and K, K22Br4, computed**

Start (Å):
K (-11.89, -0.05, -0.03); K (-8.43, 0.12, 0.00); K (-4.92, -0.07, 0.06); K (-1.41, 0.02, 0.02); K (2.11, -0.00, -0.01); K (5.58, -0.02, 0.07); K (8.96, -0.03, 0.08); K (11.75, 0.66, 0.00); K (11.83, 4.22, 0.13); K (8.87, 4.70, -0.05); K (5.76, 5.13, 0.04); K (4.20, 8.23, -0.05); K (1.52, 9.38, -0.00); K (-2.04, 9.40, -0.04); K (-5.04, 8.79, 0.06); K (-6.64, 5.67, 0.06); K (-9.51, 4.69, 0.11); K (-11.78, 3.43, 0.00); Br (-3.75, -3.57, 0.02); Br (-10.35, -3.49, -0.01); Br (-8.68, -6.38, -0.01); Br (-5.44, -6.45, -0.00); K (10.37, -3.47, -0.03); K (3.76, -3.51, -0.06); K (5.47, -6.41, 0.05); K (8.88, -6.38, 0.02)

Relaxed: K22Br4
Energy released: 23.6 eV, ±2%

Relaxed positions (Å):
K -3.65 0.05 3.42
K -5.64 0.32 -0.84
K -2.17 -4.31 -2.96
K 1.83 -3.56 -0.66
K 1.73 0.65 -2.07
K 2.81 3.64 1.90
K 5.08 -0.40 0.46
K 7.51 2.98 1.58
K 5.69 6.98 1.35
K 4.87 3.85 -2.06
K 0.03 4.47 -3.83
K 1.75 7.02 -0.70
K -2.65 7.13 -0.37
K -1.32 2.98 0.21
K -4.39 4.13 -3.19
K -2.25 0.24 -3.89
K -1.75 -1.60 -0.23
K -5.52 4.06 1.32
Br 0.03 -2.01 -3.00
Br -6.27 1.14 2.11
Br -4.13 -1.96 -2.44
Br -1.07 -4.81 -0.11
K 4.90 1.05 4.87
K 0.92 -0.04 3.01
K -0.90 -4.07 3.00
K 3.76 -3.34 3.54

Heated to 2200 K, 1.5 ps at each temperature: K20Br4 and 2 K


**Car of single atoms of N, N26**

Start (Å):
N (-5.18, -0.01, 0.02); N (-3.67, -0.08, 0.02); N (-2.07, -0.14, 0.07); N (-0.56, 0.09, 0.04); N (0.81, -0.01, 0.05); N (2.40, 0.08, -0.01); N (3.95, 0.13, -0.01); N (5.08, 0.32, 0.08); N (5.09, 1.81, -0.04); N (3.77, 2.12, -0.03); N (2.47, 2.24, -0.11); N (1.86, 3.60, 0.11); N (0.62, 4.15, 0.01); N (-0.97, 4.05, 0.02); N (-2.14, 3.72, -0.07); N (-2.96, 2.39, 0.00); N (-4.19, 2.08, -0.12); N (-5.15, 1.54, 0.00); N (-1.66, -1.64, -0.02); N (-4.59, -1.48, 0.03); N (-3.70, -2.78, 0.01); N (-2.33, -2.90, 0.07); N (4.50, -1.54, -0.01); N (1.64, -1.61, -0.05); N (2.38, -2.76, 0.10); N (3.78, -2.74, 0.07)

Relaxed: N10, N6 and 5 N2
Energy released: 1116 kcal/mol, ±2%

Relaxed positions (Å):
N (-5.48, 0.50, -0.20); N (-4.69, -0.47, -0.22); N (-2.17, -1.04, 1.43); N (0.38, 0.22, -0.12); N (1.19, -0.10, 0.55); N (4.34, -1.28, 1.35); N (4.26, -0.36, 0.70); N (4.22, 0.56, -0.14); N (3.87, 1.77, 0.57); N (3.73, 2.67, -0.28); N (3.57, 3.59, -0.92); N (1.85, 6.50, -0.13); N (1.07, 6.11, -0.80); N (-2.33, 5.81, -0.08); N (-2.76, 4.82, -0.26); N (-2.53, 1.73, -0.87); N (-3.62, 1.62, -0.68); N (-4.90, 1.70, -0.47); N (-2.82, -1.76, 0.84); N (-5.45, -1.64, 0.01); N (-4.80, -2.68, 0.20); N (-3.38, -2.70, 0.23); N (5.76, -3.36, -0.59); N (1.39, -3.39, 0.22); N (2.34, -3.91, 0.04); N (6.14, -4.30, -0.17)

Heated to 2200 K, 1.5 ps at each temperature: 2 N3 and 10 N2 (nitrogen)


**Heart of single atoms of C, H and S, C6H6S7**

Start (Å):
S (0.14, 1.34, -0.06); C (1.62, 3.09, -0.04); S (2.86, 2.95, 0.01); H (3.71, 2.13, -0.03); C (4.01, 0.92, -0.12); S (3.70, -0.21, 0.12); H (2.99, -1.22, -0.01); C (2.07, -2.13, 0.10); S (1.05, -2.87, 0.11); H (0.37, -3.86, 0.01); C (-1.10, -2.85, -0.03); S (-1.98, -2.06, 0.00); H (-3.04, -1.22, 0.00); C (-3.73, -0.16, 0.04); S (-3.94, 0.90, 0.10); H (-3.84, 2.25, -0.00); C (-2.82, 2.98, 0.06); S (-1.66, 2.93, -0.04); H (-0.55, 2.44, -0.04)

Relaxed: C2H2S3, CH2S, 2 CHS and CS
Energy released: 1581 kcal/mol, ±2%